Bonds broken and formed, computed (gas phase, 298.15 K, bond dissociation enthalpies in kJ/mol, ±2 kJ/mol)

N#Cc1ccc2ccc(Br)nc2c1 + hydrogen, [H][H] -> hydrogen bromide, Br + N#Cc1ccc2cccnc2c1: ΔH -54 kJ/mol
  broken: Br-C in N#Cc1ccc2ccc(Br)nc2c1 322, H-H in hydrogen, [H][H] 435
  formed: Br-H in hydrogen bromide, Br 365, C-H in N#Cc1ccc2cccnc2c1 446